# Bond dissociation enthalpy by substituent (calculated, isolated molecules, 298.15 K, from a machine-learned potential, ±0.02 eV)

substituent,molecule,product,bond dissociation enthalpy (eV)
amino,NCC(N)CCc1ccccc1,NC[C](N)CCc1ccccc1 + [H],3.947
hydroxy,NCC(O)CCc1ccccc1,NC[C](O)CCc1ccccc1 + [H],4.025
tert-butyl,CC(C)(C)C(CN)CCc1ccccc1,CC(C)(C)[C](CN)CCc1ccccc1 + [H],4.161
propargyl,C#CCC(CN)CCc1ccccc1,C#CC[C](CN)CCc1ccccc1 + [H],4.196
hydroxymethyl,NCC(CO)CCc1ccccc1,NC[C](CO)CCc1ccccc1 + [H],4.205
H,NCCCCc1ccccc1,NC[CH]CCc1ccccc1 + [H],4.312

substituent,molecule,product,bond dissociation enthalpy (eV)
bromo,NCCCBr,[CH2]N + [CH2]CBr,3.504
methylthio,CSCCCN,[CH2]CSC + [CH2]N,3.529
methyl,CCCCN,[CH2]CC + [CH2]N,3.543
mercapto,NCCCS,[CH2]N + [CH2]CS,3.546
cyclopropyl,NCCCC1CC1,[CH2]N + [CH2]CC1CC1,3.547
difluoromethyl,NCCCC(F)F,[CH2]N + [CH2]CC(F)F,3.573
methylsulfonyl,CS(=O)(=O)CCCN,[CH2]CS(C)(=O)=O + [CH2]N,3.584
carboxy,NCCCC(=O)O,[CH2]N + [CH2]CC(=O)O,3.601
methoxycarbonyl,COC(=O)CCCN,[CH2]CC(=O)OC + [CH2]N,3.606
hydroxy,NCCCO,[CH2]N + [CH2]CO,3.691
nitroamino,NCCCN[N+](=O)[O-],[CH2]N + [CH2]CN[N+](=O)[O-],3.739
hydroperoxy,NCCCOO,[CH2]N + [CH2]COO,3.758

substituent,molecule,product,bond dissociation enthalpy (eV)
vinyl,C=CC1CCN(C(=O)OC)C1,C=C[C]1CCN(C(=O)OC)C1 + [H],3.639
carboxy,COC(=O)N1CCC(C(=O)O)C1,COC(=O)N1CC[C](C(=O)O)C1 + [H],3.943
amino,COC(=O)N1CCC(N)C1,COC(=O)N1CC[C](N)C1 + [H],3.999
carbamoyl,COC(=O)N1CCC(C(N)=O)C1,COC(=O)N1CC[C](C(N)=O)C1 + [H],4.000
cyclopropyl,COC(=O)N1CCC(C2CC2)C1,COC(=O)N1CC[C](C2CC2)C1 + [H],4.155
methoxy,COC(=O)N1CCC(OC)C1,CO[C]1CCN(C(=O)OC)C1 + [H],4.173
chloro,COC(=O)N1CCC(Cl)C1,COC(=O)N1CC[C](Cl)C1 + [H],4.221
ethyl,CCC1CCN(C(=O)OC)C1,CC[C]1CCN(C(=O)OC)C1 + [H],4.221
aminomethyl,COC(=O)N1CCC(CN)C1,COC(=O)N1CC[C](CN)C1 + [H],4.221
hydroxymethyl,COC(=O)N1CCC(CO)C1,COC(=O)N1CC[C](CO)C1 + [H],4.246
trifluoromethyl,COC(=O)N1CCC(C(F)(F)F)C1,COC(=O)N1CC[C](C(F)(F)F)C1 + [H],4.320
fluoro,COC(=O)N1CCC(F)C1,COC(=O)N1CC[C](F)C1 + [H],4.375